Computed conformers (gas phase, atoms numbered as in the SMILES, hydrogens last, from a machine-learned potential, ±0.4 kJ/mol):

**C=CC/C=N/OC(=O)CF**

conformer: shape, energy above the lowest (kJ/mol)
1: C1-C2-C3-C4 117°; C2-C3-C4-N5 116°; C4-N5-O6-C7 -180°; N5-O6-C7-O8 179°; O6-C7-C9-F10 -179°, 0.00
2: C1-C2-C3-C4 -14°; C2-C3-C4-N5 116°; C4-N5-O6-C7 177°; N5-O6-C7-O8 180°; O6-C7-C9-F10 -179°, 0.85
3: C1-C2-C3-C4 115°; C2-C3-C4-N5 115°; C4-N5-O6-C7 175°; N5-O6-C7-O8 -1°; O6-C7-C9-F10 -1°, 2.38
4: C1-C2-C3-C4 115°; C2-C3-C4-N5 115°; C4-N5-O6-C7 175°; N5-O6-C7-O8 -1°; O6-C7-C9-F10 179°, 3.23
5: C1-C2-C3-C4 -14°; C2-C3-C4-N5 117°; C4-N5-O6-C7 179°; N5-O6-C7-O8 0°; O6-C7-C9-F10 0°, 3.70

**C=CC/C=N\OC(=O)CF**

1: C1-C2-C3-C4 115°; C2-C3-C4-N5 82°; C4-N5-O6-C7 178°; N5-O6-C7-O8 179°; O6-C7-C9-F10 -179°, 0.00
2: C1-C2-C3-C4 -12°; C2-C3-C4-N5 100°; C4-N5-O6-C7 -179°; N5-O6-C7-O8 -179°; O6-C7-C9-F10 179°, 1.90
3: C1-C2-C3-C4 -118°; C2-C3-C4-N5 116°; C4-N5-O6-C7 -179°; N5-O6-C7-O8 180°; O6-C7-C9-F10 180°, 2.57
4: C1-C2-C3-C4 116°; C2-C3-C4-N5 81°; C4-N5-O6-C7 173°; N5-O6-C7-O8 -2°; O6-C7-C9-F10 -1°, 4.08
5: C1-C2-C3-C4 -11°; C2-C3-C4-N5 95°; C4-N5-O6-C7 -178°; N5-O6-C7-O8 1°; O6-C7-C9-F10 4°, 5.17

**COC(=O)[C@@H]1C(=O)N[C@H]1C(F)(F)F**

1: C1-O2-C3-O4 -2°; O2-C3-C5-C6 -97°; N8-C9-C10-F11 174°, 0.00
2: C1-O2-C3-O4 2°; O2-C3-C5-C6 62°; N8-C9-C10-F11 54°, 5.94

**C[Si](C)(C)[C@@H]1CC[C@@H](CF)C1=O**

1: C1-Si2-C5-C6 -169°; C7-C8-C9-F10 53°, 0.00
2: C1-Si2-C5-C6 179°; C7-C8-C9-F10 53°, 1.21
3: C1-Si2-C5-C6 68°; C7-C8-C9-F10 -160°, 8.47
4: C1-Si2-C5-C6 -57°; C7-C8-C9-F10 178°, 13.07

**C[Si](C)(C)[C@@H]1CC[C@H](CF)C1=O**

1: C1-Si2-C5-C6 -58°; C7-C8-C9-F10 66°, 0.00
2: C1-Si2-C5-C6 -49°; C7-C8-C9-F10 66°, 4.02
3: C1-Si2-C5-C6 -177°; C7-C8-C9-F10 160°, 10.78
4: C1-Si2-C5-C6 -172°; C7-C8-C9-F10 -173°, 11.09

**C[S@@](=O)CC(=N)[C@@H]1CO1**

1: C1-S2-C4-C5 -58°; S2-C4-C5-N6 103°; C4-C5-C7-C8 -111°; hydrogen bond N6-H···O9 2.25 Å, 0.00
2: C1-S2-C4-C5 -63°; S2-C4-C5-N6 83°; C4-C5-C7-C8 42°, 3.97
3: C1-S2-C4-C5 -179°; S2-C4-C5-N6 -106°; C4-C5-C7-C8 -111°; hydrogen bond N6-H···O9 2.26 Å, 5.42
4: C1-S2-C4-C5 82°; S2-C4-C5-N6 -87°; C4-C5-C7-C8 -107°; hydrogen bond N6-H···O9 2.26 Å, 7.16